## Computed electron affinities of radicals (isolated molecules, 298.15 K, ±0.5 kcal/mol)

{"radical": "[NH]CC1CCCCC1F", "anion": "[NH-]CC1CCCCC1F", "electron_affinity_kcal_per_mol": 20.4}
{"radical": "CC1CC(C[O])CO1", "anion": "CC1CC(C[O-])CO1", "electron_affinity_kcal_per_mol": 47.4}
{"radical": "CC(=O)[CH]CCOC=O", "anion": "CC(=O)[CH-]CCOC=O", "electron_affinity_kcal_per_mol": 47.4}
{"radical": "[CH2]C(=O)CCCOC=O", "anion": "[CH2-]C(=O)CCCOC=O", "electron_affinity_kcal_per_mol": 48.3}
{"radical": "CC(=O)N[CH]C(=O)OCCO", "anion": "CC(=O)N[CH-]C(=O)OCCO", "electron_affinity_kcal_per_mol": 48.4}
{"radical": "[CH2]C(=O)NC=C(c1ccc(F)cc1)C1CC1", "anion": "[CH2-]C(=O)NC=C(c1ccc(F)cc1)C1CC1", "electron_affinity_kcal_per_mol": 50.3}
{"radical": "[CH2]C(=O)NCC(=O)OCCO", "anion": "[CH2-]C(=O)NCC(=O)OCCO", "electron_affinity_kcal_per_mol": 52.1}
{"radical": "N=C(N)C[CH]C(=O)O", "anion": "N=C(N)C[CH-]C(=O)O", "electron_affinity_kcal_per_mol": 52.1}
{"radical": "CC(=O)NCC(=O)OCC[O]", "anion": "CC(=O)NCC(=O)OCC[O-]", "electron_affinity_kcal_per_mol": 54.0}
{"radical": "CCC1=NC(SC)=C[N]1", "anion": "CCc1nc(SC)c[n-]1", "electron_affinity_kcal_per_mol": 54.6}
{"radical": "COC(=O)CC([NH])(C#N)CO", "anion": "COC(=O)CC([NH-])(C#N)CO", "electron_affinity_kcal_per_mol": 54.9}
{"radical": "[CH2]C(=O)Oc1cc(SC)ccn1", "anion": "[CH2-]C(=O)Oc1cc(SC)ccn1", "electron_affinity_kcal_per_mol": 55.5}
{"radical": "COC(=O)[CH]C(N)(C#N)CO", "anion": "COC(=O)[CH-]C(N)(C#N)CO", "electron_affinity_kcal_per_mol": 60.3}
{"radical": "CC(=O)[N]C=C(c1ccc(F)cc1)C1CC1", "anion": "CC(=O)[N-]C=C(c1ccc(F)cc1)C1CC1", "electron_affinity_kcal_per_mol": 60.9}
{"radical": "COC(=O)CC(N)(C#N)C[O]", "anion": "COC(=O)CC(N)(C#N)C[O-]", "electron_affinity_kcal_per_mol": 68.0}
{"radical": "CC(=O)[N]CC(=O)OCCO", "anion": "CC(=O)[N-]CC(=O)OCCO", "electron_affinity_kcal_per_mol": 79.0}
{"radical": "N=C(N)CCC([O])=O", "anion": "N=C(N)CCC(=O)[O-]", "electron_affinity_kcal_per_mol": 91.1}
{"radical": "O=[N+]([O-])c1ccc2c(c1)[N]C(Br)=N2", "anion": "O=[N+]([O-])c1ccc2nc(Br)[n-]c2c1", "electron_affinity_kcal_per_mol": 97.0}